Calculated conformers of O[C@@H](c1cccnc1)c1nnsn1 (gas phase, atoms numbered as in the SMILES, hydrogens last, ±0.4 kJ/mol)

| conformer | shape | relative energy (kJ/mol) |
| --- | --- | --- |
| 1 | H14-O1-C2-C3 -86°; O1-C2-C3-C4 6°; O1-C2-C9-N10 -36°; hydrogen bond O1-H···N10 2.25 Å | 0.0 |
| 2 | H14-O1-C2-C3 -111°; O1-C2-C3-C4 30°; O1-C2-C9-N10 166°; hydrogen bond O1-H···N13 2.13 Å | 1.0 |
| 3 | H14-O1-C2-C3 51°; O1-C2-C3-C4 -134°; O1-C2-C9-N10 143° | 8.1 |